Acidities (computed, gas phase, 298.15 K, ±1.9 kJ/mol)

CS(=O)(=O)NCCO:

ion formed,atom,deprotonation enthalpy (kJ/mol)
CS(=O)(=O)[N-]CCO,N,1422
[CH2-]S(=O)(=O)NCCO,C,1510

CS(=O)(=O)NCN:

ion formed,atom,deprotonation enthalpy (kJ/mol)
CS(=O)(=O)[N-]CN,N,1440
[CH2-]S(=O)(=O)NCN,C,1529

CS(=O)(=O)NCS:

ion formed,atom,deprotonation enthalpy (kJ/mol)
CS(=O)(=O)NC[S-],S,1402
CS(=O)(=O)[N-]CS,N,1420
[CH2-]S(=O)(=O)NCS,C,1509

CSCNS(=O)(=O)CF:

ion formed,atom,deprotonation enthalpy (kJ/mol)
CSC[N-]S(=O)(=O)CF,N,1401
CSCNS(=O)(=O)[CH-]F,C,1519